**Calculated enthalpies of isomers (isolated molecules, 298.15 K, ±2 kJ/mol)**

C5H9NO4S:

isomer: relative enthalpy (kJ/mol)
COC(=O)[C@@H](N)C(=O)OCS: 41.6
CC(=O)OCOC(=O)[C@@H](N)S: 14.0
CS[C@@H](N)C(=O)OCC(=O)O: 0.0

C12H20N2O:

C#C[C@@H]1C[C@@H](/C=N/O)C[C@H]1N(C)CCC: 365.6
CN1[C@@H]2CCC[C@@H](/C=N\O)[C@@H]2[C@@H]2CC[C@@H]21: 242.6
CC(C)(C)[C@@H]1N[C@@H]2C[C@@H](C#N)C[C@H](O)[C@H]12: 97.7
CC(C)(CC#N)[C@@H]1CO[C@H]2NCC[C@H]2C1: 35.3
O=C[C@@]12CCCC[C@@H]1[C@H]1CNCN[C@H]1C2: 29.1
CC(=O)N[C@@]12CC[C@@H]1C[C@@H]1CCC[C@@H]1N2: 0.0